Conformers of COC(=O)[C@@]12CCCC[C@@]1(O)CO[C@@H]([C@H](O)n1nnnc1Cl)C2 (computed, isolated molecules, atoms numbered as in the SMILES, hydrogens last, ±0.4 kJ/mol)

conformer  shape                                                                                                                               relative energy (kJ/mol)
1          C1-O2-C3-O4 1°; O2-C3-C5-C6 76°; C9-C10-O11-H35 47°; O13-C14-C15-O16 -177°; C14-C15-O16-H40 -73°                                    0.0
2          C1-O2-C3-O4 -1°; O2-C3-C5-C6 84°; C9-C10-O11-H35 -48°; O13-C14-C15-O16 -58°; C14-C15-O16-H40 42°; hydrogen bond O16-H···O13 2.18 Å  5.9
3          C1-O2-C3-O4 0°; O2-C3-C5-C6 82°; C9-C10-O11-H35 46°; O13-C14-C15-O16 -57°; C14-C15-O16-H40 40°; hydrogen bond O16-H···O13 2.17 Å    7.5
4          C1-O2-C3-O4 -2°; O2-C3-C5-C6 70°; C9-C10-O11-H35 -44°; O13-C14-C15-O16 42°; C14-C15-O16-H40 -39°; hydrogen bond O16-H···O13 2.02 Å  8.3